Vibrations of C#C[C@@H](N)C(=O)OCC(C)C, C8H13NO2, calculated (gas phase, harmonic)

Vibrational wavenumbers, cm⁻¹: 36, 43, 63, 88, 136, 201, 215, 223, 241, 253, 289, 307, 347, 392, 413, 428, 515, 592, 650, 664, 687, 777, 842, 869, 884, 938, 944, 963, 989, 996, 1032, 1142, 1164, 1197, 1205, 1212, 1264, 1319, 1339, 1346, 1382, 1406, 1409, 1421, 1434, 1491, 1497, 1503, 1512, 1520, 1644, 1806, 2166, 3029, 3030, 3050, 3072, 3078, 3101, 3106, 3119, 3124, 3133, 3462, 3505, 3599
Zero-point energy: 126.9 kcal/mol
Entropy at 298.15 K (vibrations below 60 cm^-1 counted as 60): 467.7 J/(mol K)
Rotational constants (GHz): 1.865, 0.656, 0.546